**Stick-man of single atoms of N, N20, calculated**

Start (Å):
N 1.49 0.02 -0.03
N 0.71 1.19 0.10
N -0.66 1.16 -0.07
N -1.35 0.01 -0.01
N -0.63 -1.20 0.04
N 0.74 -1.27 -0.03
N -0.06 -2.83 -0.04
N 0.01 -4.19 0.02
N -0.07 -5.51 0.01
N -3.12 -0.69 0.03
N -1.97 -1.43 -0.06
N -0.87 -2.32 0.05
N 1.78 -2.33 0.06
N 3.21 -1.99 0.11
N -2.35 -9.28 -0.03
N -1.70 -8.39 0.13
N -0.99 -7.21 -0.03
N 1.08 -7.09 -0.10
N 1.65 -8.25 0.03
N 2.35 -9.38 -0.01

Relaxed: N8, N6 and 3 N2 (nitrogen)
Energy released: 49.2 eV, ±2%

Relaxed positions (Å):
N (0.90, -0.01, -0.04); N (1.23, 1.06, -0.13); N (-2.23, 1.27, -0.41); N (-3.24, 1.25, 0.03); N (-0.63, -1.46, 0.46); N (0.70, -1.25, 0.01); N (0.06, -3.57, 0.24); N (-0.43, -4.73, 0.38); N (-0.71, -5.81, 0.46); N (-6.57, -0.83, 0.63); N (-5.85, -0.94, -0.19); N (-0.96, -2.64, 0.57); N (3.33, -3.94, 0.03); N (3.56, -2.86, -0.02); N (-0.68, -8.61, -1.34); N (0.29, -8.42, -0.78); N (1.32, -8.35, -0.09); N (1.95, -7.08, -0.37); N (3.08, -7.10, 0.15); N (4.12, -6.99, 0.58)

Heated to 2200 K, 1.5 ps at each temperature: 10 N2 (nitrogen)